Computed tautomers (gas phase, 298.15 K, ±4 kJ/mol)

| tautomer A | tautomer B | ΔH (A to B) (kJ/mol) | ΔG (A to B) (kJ/mol) |
| --- | --- | --- | --- |
| C#CC(C=C)Sc1n[nH]cnc1=NC(=O)C12CCNCC1CCO2 | C#CC(C=C)Sc1nncnc1NC(=O)C12CCNCC1CCO2 | -41 | -39 |
| C#CC(C=C)Sc1nnc[nH]c1=NC(=O)C12CCNCC1CCO2 | C#CC(C=C)Sc1nncnc1NC(=O)C12CCNCC1CCO2 | -43 | -42 |
| C#CC(C=C)Sc1nncnc1N=C(O)C12CCNCC1CCO2 | C#CC(C=C)Sc1nncnc1NC(=O)C12CCNCC1CCO2 | -38 | -38 |